Calculated reaction enthalpies from bond strengths (isolated molecules, 298.15 K, bond dissociation enthalpies in kJ/mol, from a machine-learned potential, ±2 kJ/mol)

CN(CC(C)(C)C)N=O + hydrogen ([H][H]) → isobutane (CC(C)C) + CN(C)N=O; broken C-C in CN(CC(C)(C)C)N=O 320.7, H-H in hydrogen ([H][H]) 435.4; formed C-H in isobutane (CC(C)C) 404.9, C-H in CN(C)N=O 375.3; ΔH 756.1 - 780.2 = -24.1 kJ/mol

C=CCCN=C=S + water (O) → vinyl alcohol (C=CO) + CCN=C=S; broken C-C in C=CCCN=C=S 427.5, O-H in water (O) 496.4; formed C-O in vinyl alcohol (C=CO) 458.8, C-H in CCN=C=S 429.8; ΔH 923.9 - 888.6 = 35.3 kJ/mol